## Enthalpies of isomers of C5H6N6S (computed, gas phase, 298.15 K, ±0.5 kcal/mol)

isomer: ΔH relative to the lowest isomer listed (kcal/mol)
- CN(c1cnc[nH]1)c1nnns1: 0.0
- c1n[nH]cc1CSc1nnn[nH]1: 8.6